Conformers, computed (isolated molecules, atoms numbered as in the SMILES, hydrogens last, ±0.4 kJ/mol):

CS[C@@H]1C[C@H]1/C=C\c1ccco1

| conformer | shape | ΔE (kJ/mol) |
| --- | --- | --- |
| 1 | C1-S2-C3-C4 140°; C4-C5-C6-C7 -161°; C6-C7-C8-C9 178° | 0.00 |
| 2 | C1-S2-C3-C4 144°; C4-C5-C6-C7 -134°; C6-C7-C8-C9 24° | 4.49 |
| 3 | C1-S2-C3-C4 -74°; C4-C5-C6-C7 -174°; C6-C7-C8-C9 -21° | 4.80 |
| 4 | C1-S2-C3-C4 -75°; C4-C5-C6-C7 -69°; C6-C7-C8-C9 -8° | 9.43 |

C1CC[C@@H]2SC[C@@H](NC[C@@H]3CCSCS3)[C@@H]2C1

| conformer | shape | ΔE (kJ/mol) |
| --- | --- | --- |
| 1 | C6-C7-N8-C9 173°; C7-N8-C9-C10 164°; N8-C9-C10-C11 -69°; S5 on C4 axial; C7 on C16 equatorial; C9 on C10 equatorial | 0.00 |
| 2 | C6-C7-N8-C9 -76°; C7-N8-C9-C10 175°; N8-C9-C10-C11 176°; S5 on C4 axial; C7 on C16 equatorial; C9 on C10 equatorial | 3.52 |
| 3 | C6-C7-N8-C9 171°; C7-N8-C9-C10 73°; N8-C9-C10-C11 43°; S5 on C4 axial; C7 on C16 equatorial; C9 on C10 equatorial | 4.49 |
| 4 | C6-C7-N8-C9 -46°; C7-N8-C9-C10 95°; N8-C9-C10-C11 -172°; S5 on C4 axial; C7 on C16 equatorial; C9 on C10 equatorial | 5.80 |

C1CC[C@@H]2SC[C@@H](NC[C@@H]3CCSCS3)[C@H]2C1

| conformer | shape | ΔE (kJ/mol) |
| --- | --- | --- |
| 1 | C6-C7-N8-C9 -73°; C7-N8-C9-C10 -178°; N8-C9-C10-C11 -55°; S5 on C4 equatorial; C7 on C16 equatorial; C9 on C10 axial | 0.00 |
| 2 | C6-C7-N8-C9 -70°; C7-N8-C9-C10 -74°; N8-C9-C10-C11 -140°; S5 on C4 equatorial; C7 on C16 equatorial; C9 on C10 equatorial | 4.87 |
| 3 | C6-C7-N8-C9 -78°; C7-N8-C9-C10 -175°; N8-C9-C10-C11 67° | 6.05 |
| 4 | C6-C7-N8-C9 -73°; C7-N8-C9-C10 -172°; N8-C9-C10-C11 -59° | 10.91 |
| 5 | C6-C7-N8-C9 -80°; C7-N8-C9-C10 -80°; N8-C9-C10-C11 -54° | 12.55 |